Computed conformers of CP(C)[C@H]1C[C@@H]1C=O (isolated molecules, atoms numbered as in the SMILES, hydrogens last, ±0.4 kJ/mol)

conformer	shape	ΔE (kJ/mol)
1	C1-P2-C4-C5 96°; C5-C6-C7-O8 -34°	0.00
2	C1-P2-C4-C5 -34°; C5-C6-C7-O8 147°	9.36